A relaxed molecule: calculated positions (Å); atoms in no particular order

Positions:
C1 -1.107 -0.758 2.884
H2 1.005 -1.793 0.202
H3 2.427 1.071 -2.615
H4 -0.427 -0.888 -3.715
H5 -1.732 -0.392 -0.599
H6 1.091 -1.713 -3.374
H7 -1.266 -1.822 3.024
H8 -1.708 -0.027 4.779
N9 -1.144 -0.419 1.654
H10 0.026 -0.220 4.593
C11 1.446 1.358 -2.235
H12 -0.791 1.147 3.813
O13 -0.931 0.970 1.519
H14 -1.631 1.012 -1.700
Si15 0.534 -0.121 -1.566
H16 0.892 1.824 -3.051
O17 -0.793 2.618 0.090
H18 1.585 2.112 -1.460
H19 1.710 -0.231 0.610
H20 -0.384 -2.206 -2.545
C21 -0.882 0.101 4.081
C22 -1.140 0.470 -0.891
C23 -0.964 1.438 0.222
H24 2.493 -1.258 -0.590
C25 0.167 -1.346 -2.925
C26 1.525 -0.928 -0.208

SMILES: C/C=N\OC(=O)C[Si](C)(C)C